**Conformers, calculated (isolated molecules, atoms numbered as in the SMILES, hydrogens last, from a machine-learned potential, ±0.1 kcal/mol)**

NN[C@@H](c1ccccc1)[C@@H]1Cc2ccnnc2[C@H](N)[C@@H](CO)C1

conformer	shape	ΔE (kcal/mol)
1	H24-N1-N2-C3 32°; N1-N2-C3-C4 70°; N2-C3-C4-C5 -155°; N2-C3-C10-C11 -70°; C17-C18-N19-H39 -46°; hydrogen bond O22-H···N19 1.93 Å	0.00
2	H24-N1-N2-C3 161°; N1-N2-C3-C4 141°; N2-C3-C4-C5 58°; N2-C3-C10-C11 -178°; C17-C18-N19-H39 179°	2.85
3	H24-N1-N2-C3 -84°; N1-N2-C3-C4 166°; N2-C3-C4-C5 -144°; N2-C3-C10-C11 -63°; C17-C18-N19-H39 58°	3.81
4	H24-N1-N2-C3 -65°; N1-N2-C3-C4 67°; N2-C3-C4-C5 -124°; N2-C3-C10-C11 179°; C17-C18-N19-H39 -53°; hydrogen bond O22-H···N19 1.97 Å	4.03
5	H24-N1-N2-C3 87°; N1-N2-C3-C4 164°; N2-C3-C4-C5 42°; N2-C3-C10-C11 -58°; C17-C18-N19-H39 180°	5.09

NN[C@@H](c1ccccc1)[C@@H]1Cc2ccnnc2[C@H](N)[C@H](CO)C1

conformer	shape	ΔE (kcal/mol)
1	H24-N1-N2-C3 -84°; N1-N2-C3-C4 70°; N2-C3-C4-C5 -156°; N2-C3-C10-C11 -71°; C17-C18-N19-H39 94°; hydrogen bond N19-H···N16 2.15 Å; hydrogen bond O22-H···N19 1.98 Å	0.00
2	H24-N1-N2-C3 156°; N1-N2-C3-C4 165°; N2-C3-C4-C5 35°; N2-C3-C10-C11 -63°; C17-C18-N19-H39 -57°	2.48
3	H24-N1-N2-C3 -83°; N1-N2-C3-C4 72°; N2-C3-C4-C5 27°; N2-C3-C10-C11 66°; C17-C18-N19-H39 66°	3.41
4	H24-N1-N2-C3 -84°; N1-N2-C3-C4 68°; N2-C3-C4-C5 35°; N2-C3-C10-C11 -63°; C17-C18-N19-H39 146°	4.24
5	H24-N1-N2-C3 -84°; N1-N2-C3-C4 70°; N2-C3-C4-C5 -154°; N2-C3-C10-C11 -66°; C17-C18-N19-H39 -42°	4.33

CSC(=O)Cc1ccc(Cl)cc1

conformer	shape	ΔE (kcal/mol)
1	C1-S2-C3-O4 2°; S2-C3-C5-C6 101°; C3-C5-C6-C7 -107°	0.00
2	C1-S2-C3-O4 2°; S2-C3-C5-C6 98°; C3-C5-C6-C7 71°	0.00
3	C1-S2-C3-O4 2°; S2-C3-C5-C6 107°; C3-C5-C6-C7 71°	0.02
4	C1-S2-C3-O4 0°; S2-C3-C5-C6 180°; C3-C5-C6-C7 89°	1.19

CO/C=C/CP(C)C

conformer	shape	ΔE (kcal/mol)
1	C1-O2-C3-C4 0°; C3-C4-C5-P6 114°; C4-C5-P6-C7 -177°	0.00
2	C1-O2-C3-C4 1°; C3-C4-C5-P6 109°; C4-C5-P6-C7 -52°	0.43
3	C1-O2-C3-C4 1°; C3-C4-C5-P6 114°; C4-C5-P6-C7 70°	0.88
4	C1-O2-C3-C4 165°; C3-C4-C5-P6 113°; C4-C5-P6-C7 -75°	2.39
5	C1-O2-C3-C4 165°; C3-C4-C5-P6 -105°; C4-C5-P6-C7 -48°	2.50

CO/C=C\CP(C)C

conformer	shape	ΔE (kcal/mol)
1	C1-O2-C3-C4 -162°; C3-C4-C5-P6 -99°; C4-C5-P6-C7 53°	0.00
2	C1-O2-C3-C4 -168°; C3-C4-C5-P6 98°; C4-C5-P6-C7 -53°	0.01
3	C1-O2-C3-C4 177°; C3-C4-C5-P6 105°; C4-C5-P6-C7 -173°	0.05
4	C1-O2-C3-C4 169°; C3-C4-C5-P6 -98°; C4-C5-P6-C7 -169°	1.00
5	C1-O2-C3-C4 179°; C3-C4-C5-P6 99°; C4-C5-P6-C7 68°	1.01

C[Si](C)(C)COC(=O)OCC(F)(F)F

conformer	shape	ΔE (kcal/mol)
1	C1-Si2-C5-O6 63°; Si2-C5-O6-C7 94°; C5-O6-C7-O8 3°; O6-C7-O9-C10 176°; C7-O9-C10-C11 -100°	0.00
2	C1-Si2-C5-O6 62°; Si2-C5-O6-C7 -178°; C5-O6-C7-O8 1°; O6-C7-O9-C10 177°; C7-O9-C10-C11 -101°	0.15
3	C1-Si2-C5-O6 -180°; Si2-C5-O6-C7 180°; C5-O6-C7-O8 0°; O6-C7-O9-C10 -180°; C7-O9-C10-C11 180°	0.19
4	C1-Si2-C5-O6 174°; Si2-C5-O6-C7 -94°; C5-O6-C7-O8 -3°; O6-C7-O9-C10 179°; C7-O9-C10-C11 -179°	0.44
5	C1-Si2-C5-O6 -57°; Si2-C5-O6-C7 95°; C5-O6-C7-O8 3°; O6-C7-O9-C10 -176°; C7-O9-C10-C11 103°	0.45